## Vibrations (computed, isolated molecules, harmonic)

### COc1ccc([C@@H]2CN2C(N)=O)cc1, C10H12N2O2

Vibrational wavenumbers, cm⁻¹: 33, 38, 54, 94, 124, 156, 218, 240, 264, 310, 362, 391, 416, 431, 452, 477, 534, 540, 568, 635, 652, 724, 729, 769, 811, 824, 832, 854, 917, 948, 966, 985, 1030, 1044, 1083, 1106, 1120, 1128, 1136, 1181, 1183, 1193, 1213, 1235, 1266, 1290, 1332, 1338, 1375, 1430, 1462, 1480, 1507, 1508, 1517, 1559, 1622, 1631, 1668, 1784, 3022, 3090, 3131, 3140, 3160, 3175, 3188, 3207, 3221, 3232, 3609, 3741
Zero-point energy: 132.5 kcal/mol
Entropy at 298.15 K (vibrations below 60 cm^-1 counted as 60): 475.2 J/(mol K)
Rotational constants (GHz): 2.326, 0.276, 0.275

### Nc1ncc(CCO)cn1, C6H9N3O

Vibrational wavenumbers, cm⁻¹: 45, 75, 126, 186, 288, 324, 365, 399, 413, 425, 462, 499, 520, 594, 666, 759, 820, 870, 890, 945, 975, 1002, 1040, 1061, 1084, 1094, 1189, 1225, 1254, 1258, 1335, 1368, 1385, 1390, 1419, 1440, 1481, 1504, 1515, 1603, 1634, 1661, 3014, 3042, 3095, 3110, 3150, 3159, 3611, 3742, 3825
Zero-point energy: 97.7 kcal/mol
Entropy at 298.15 K (vibrations below 60 cm^-1 counted as 60): 398.2 J/(mol K)
Rotational constants (GHz): 3.293, 0.773, 0.708

### c1c[nH]c(CCc2nccc3cc4c(cc23)CCCC4)c1, C19H20N2

Vibrational wavenumbers, cm⁻¹: 19, 45, 62, 72, 94, 129, 141, 148, 189, 214, 261, 271, 315, 324, 334, 378, 404, 422, 458, 492, 498, 542, 565, 586, 596, 605, 632, 667, 682, 685, 701, 730, 732, 755, 790, 803, 821, 830, 868, 871, 886, 895, 900, 903, 918, 934, 942, 960, 974, 977, 997, 1021, 1045, 1074, 1088, 1094, 1106, 1107, 1140, 1159, 1161, 1176, 1197, 1207, 1235, 1247, 1264, 1274, 1282, 1288, 1297, 1310, 1327, 1350, 1363, 1374, 1378, 1388, 1396, 1411, 1413, 1443, 1446, 1468, 1474, 1478, 1483, 1484, 1496, 1499, 1507, 1512, 1539, 1606, 1615, 1632, 1674, 3016, 3018, 3019, 3026, 3032, 3047, 3063, 3076, 3076, 3088, 3090, 3098, 3159, 3177, 3183, 3197, 3237, 3251, 3271, 3607
Zero-point energy: 219.1 kcal/mol
Entropy at 298.15 K (vibrations below 60 cm^-1 counted as 60): 551.2 J/(mol K)
Rotational constants (GHz): 0.718, 0.147, 0.132

### COC(=O)CNC(=O)[C@@H](N)c1ccc(N)cc1, C11H15N3O3

Vibrational wavenumbers, cm⁻¹: 11, 23, 42, 54, 70, 89, 132, 146, 169, 182, 203, 219, 255, 268, 276, 327, 343, 370, 403, 416, 455, 480, 521, 579, 588, 617, 638, 646, 663, 698, 720, 765, 812, 832, 853, 856, 892, 929, 957, 978, 998, 1027, 1033, 1034, 1088, 1104, 1144, 1149, 1186, 1189, 1199, 1219, 1229, 1245, 1251, 1272, 1305, 1329, 1345, 1355, 1383, 1412, 1473, 1483, 1497, 1498, 1509, 1550, 1559, 1635, 1652, 1658, 1675, 1739, 1800, 3032, 3051, 3068, 3086, 3152, 3170, 3171, 3186, 3190, 3195, 3502, 3565, 3590, 3592, 3667
Zero-point energy: 164.3 kcal/mol
Entropy at 298.15 K (vibrations below 60 cm^-1 counted as 60): 560.7 J/(mol K)
Rotational constants (GHz): 0.901, 0.195, 0.184